**Computed isomers (gas phase, 298.15 K)**

C7H12O2S (±0.8 kJ/mol):

isomer,enthalpy above the lowest of these (kJ/mol)
C=C(C)C[C@@H](C=O)[S@@](C)=O,0.0
C=C(C)C[C@@H](C=O)[S@](C)=O,0.4

C8H12N2O4 (±3 kJ/mol):

isomer,enthalpy above the lowest of these (kJ/mol)
CC(=O)N[C@@H]1CCN(C(=O)O)C(=O)C1,0.0
COC(=O)[C@@H]1CCN(C(N)=O)C(=O)C1,27.9
CC(=O)NN1CC[C@@H](C(=O)O)CC1=O,112.9
CC(=O)ON1CC[C@@H](C(N)=O)CC1=O,187.9